Calculated bond strengths (gas phase, 298.15 K, ±2 kJ/mol)

O=C(O)CC1CCC(c2ccncc2)C1:

{"bond": "C-H", "radicals_formed": "O=C(O)CC1CCC(c2[c]cncc2)C1 + [H]", "bond_dissociation_enthalpy_kj_per_mol": 471}
{"bond": "O-H", "radicals_formed": "[O]C(=O)CC1CCC(c2ccncc2)C1 + [H]", "bond_dissociation_enthalpy_kj_per_mol": 460}
{"bond": "C-O", "radicals_formed": "O=[C]CC1CCC(c2ccncc2)C1 + [OH]", "bond_dissociation_enthalpy_kj_per_mol": 459}
{"bond": "C-H", "radicals_formed": "O=C(O)CC1CCC(c2c[c]ncc2)C1 + [H]", "bond_dissociation_enthalpy_kj_per_mol": 448}
{"bond": "C-C", "radicals_formed": "O=C(O)CC1C[CH]CC1 + [c]1ccncc1", "bond_dissociation_enthalpy_kj_per_mol": 416}
{"bond": "C-H", "radicals_formed": "O=C(O)CC1[CH]CC(c2ccncc2)C1 + [H]", "bond_dissociation_enthalpy_kj_per_mol": 405}
{"bond": "C-H", "radicals_formed": "O=C(O)CC1[CH]C(c2ccncc2)CC1 + [H]", "bond_dissociation_enthalpy_kj_per_mol": 404}
{"bond": "C-H", "radicals_formed": "O=C(O)CC1C[CH]C(c2ccncc2)C1 + [H]", "bond_dissociation_enthalpy_kj_per_mol": 403}
{"bond": "C-H", "radicals_formed": "O=C(O)C[C]1CCC(c2ccncc2)C1 + [H]", "bond_dissociation_enthalpy_kj_per_mol": 398}
{"bond": "C-H", "radicals_formed": "O=C(O)[CH]C1CCC(c2ccncc2)C1 + [H]", "bond_dissociation_enthalpy_kj_per_mol": 393}
{"bond": "C-C", "radicals_formed": "O=[C]O + [CH2]C1CCC(c2ccncc2)C1", "bond_dissociation_enthalpy_kj_per_mol": 390}
{"bond": "C-H", "radicals_formed": "O=C(O)CC1CC[C](c2ccncc2)C1 + [H]", "bond_dissociation_enthalpy_kj_per_mol": 348}
{"bond": "C-C", "radicals_formed": "[CH2]C(=O)O + [CH]1CCC(c2ccncc2)C1", "bond_dissociation_enthalpy_kj_per_mol": 347}

O=CC1CCC(C(=O)O)C1:

{"bond": "C-O", "radicals_formed": "O=[C]C1CCC(C=O)C1 + [OH]", "bond_dissociation_enthalpy_kj_per_mol": 457}
{"bond": "O-H", "radicals_formed": "[O]C(=O)C1CCC(C=O)C1 + [H]", "bond_dissociation_enthalpy_kj_per_mol": 457}
{"bond": "C-H", "radicals_formed": "O=CC1[CH]C(C(=O)O)CC1 + [H]", "bond_dissociation_enthalpy_kj_per_mol": 407}
{"bond": "C-H", "radicals_formed": "O=CC1[CH]CC(C(=O)O)C1 + [H]", "bond_dissociation_enthalpy_kj_per_mol": 407}
{"bond": "C-H", "radicals_formed": "O=CC1C[CH]C(C(=O)O)C1 + [H]", "bond_dissociation_enthalpy_kj_per_mol": 407}
{"bond": "C-C", "radicals_formed": "O=CC1C[CH]CC1 + O=[C]O", "bond_dissociation_enthalpy_kj_per_mol": 377}
{"bond": "C-H", "radicals_formed": "O=[C]C1CCC(C(=O)O)C1 + [H]", "bond_dissociation_enthalpy_kj_per_mol": 375}
{"bond": "C-H", "radicals_formed": "O=CC1CC[C](C(=O)O)C1 + [H]", "bond_dissociation_enthalpy_kj_per_mol": 374}
{"bond": "C-H", "radicals_formed": "O=C[C]1CCC(C(=O)O)C1 + [H]", "bond_dissociation_enthalpy_kj_per_mol": 363}
{"bond": "C-C", "radicals_formed": "[CH]=O + O=C(O)C1C[CH]CC1", "bond_dissociation_enthalpy_kj_per_mol": 339}

O=CC1CCC(C2CCC2)C1:

{"bond": "C-H", "radicals_formed": "O=CC1CCC(C2[CH]CC2)C1 + [H]", "bond_dissociation_enthalpy_kj_per_mol": 420}
{"bond": "C-H", "radicals_formed": "O=CC1CCC(C2C[CH]C2)C1 + [H]", "bond_dissociation_enthalpy_kj_per_mol": 419}
{"bond": "C-H", "radicals_formed": "O=CC1CCC([C]2CCC2)C1 + [H]", "bond_dissociation_enthalpy_kj_per_mol": 412}
{"bond": "C-H", "radicals_formed": "O=CC1C[CH]C(C2CCC2)C1 + [H]", "bond_dissociation_enthalpy_kj_per_mol": 406}
{"bond": "C-H", "radicals_formed": "O=CC1[CH]C(C2CCC2)CC1 + [H]", "bond_dissociation_enthalpy_kj_per_mol": 404}
{"bond": "C-H", "radicals_formed": "O=CC1[CH]CC(C2CCC2)C1 + [H]", "bond_dissociation_enthalpy_kj_per_mol": 403}
{"bond": "C-H", "radicals_formed": "O=CC1CC[C](C2CCC2)C1 + [H]", "bond_dissociation_enthalpy_kj_per_mol": 397}
{"bond": "C-H", "radicals_formed": "O=[C]C1CCC(C2CCC2)C1 + [H]", "bond_dissociation_enthalpy_kj_per_mol": 374}
{"bond": "C-C", "radicals_formed": "O=CC1C[CH]CC1 + [CH]1CCC1", "bond_dissociation_enthalpy_kj_per_mol": 368}
{"bond": "C-H", "radicals_formed": "O=C[C]1CCC(C2CCC2)C1 + [H]", "bond_dissociation_enthalpy_kj_per_mol": 359}
{"bond": "C-C", "radicals_formed": "[CH]=O + [CH]1CCC(C2CCC2)C1", "bond_dissociation_enthalpy_kj_per_mol": 338}

O=CC1CCC(C=O)C1:

{"bond": "C-H", "radicals_formed": "O=CC1[CH]CC(C=O)C1 + [H]", "bond_dissociation_enthalpy_kj_per_mol": 409}
{"bond": "C-H", "radicals_formed": "O=CC1[CH]C(C=O)CC1 + [H]", "bond_dissociation_enthalpy_kj_per_mol": 408}
{"bond": "C-H", "radicals_formed": "O=[C]C1CCC(C=O)C1 + [H]", "bond_dissociation_enthalpy_kj_per_mol": 374}
{"bond": "C-H", "radicals_formed": "O=C[C]1CCC(C=O)C1 + [H]", "bond_dissociation_enthalpy_kj_per_mol": 362}
{"bond": "C-C", "radicals_formed": "[CH]=O + O=CC1C[CH]CC1", "bond_dissociation_enthalpy_kj_per_mol": 340}

O=CC1CCC(S)C1:

{"bond": "C-H", "radicals_formed": "O=CC1[CH]CC(S)C1 + [H]", "bond_dissociation_enthalpy_kj_per_mol": 405}
{"bond": "C-H", "radicals_formed": "O=CC1C[CH]C(S)C1 + [H]", "bond_dissociation_enthalpy_kj_per_mol": 405}
{"bond": "C-H", "radicals_formed": "O=CC1[CH]C(S)CC1 + [H]", "bond_dissociation_enthalpy_kj_per_mol": 402}
{"bond": "C-H", "radicals_formed": "O=CC1CC[C](S)C1 + [H]", "bond_dissociation_enthalpy_kj_per_mol": 383}
{"bond": "C-H", "radicals_formed": "O=[C]C1CCC(S)C1 + [H]", "bond_dissociation_enthalpy_kj_per_mol": 376}
{"bond": "S-H", "radicals_formed": "O=CC1CCC([S])C1 + [H]", "bond_dissociation_enthalpy_kj_per_mol": 366}
{"bond": "C-H", "radicals_formed": "O=C[C]1CCC(S)C1 + [H]", "bond_dissociation_enthalpy_kj_per_mol": 361}
{"bond": "C-C", "radicals_formed": "[CH]=O + SC1C[CH]CC1", "bond_dissociation_enthalpy_kj_per_mol": 337}
{"bond": "C-S", "radicals_formed": "O=CC1C[CH]CC1 + [SH]", "bond_dissociation_enthalpy_kj_per_mol": 302}

O=CC1CCC([N+](=O)[O-])C1:

{"bond": "C-H", "radicals_formed": "O=CC1C[CH]C([N+](=O)[O-])C1 + [H]", "bond_dissociation_enthalpy_kj_per_mol": 412}
{"bond": "C-H", "radicals_formed": "O=CC1[CH]CC([N+](=O)[O-])C1 + [H]", "bond_dissociation_enthalpy_kj_per_mol": 409}
{"bond": "C-H", "radicals_formed": "O=CC1[CH]C([N+](=O)[O-])CC1 + [H]", "bond_dissociation_enthalpy_kj_per_mol": 409}
{"bond": "C-H", "radicals_formed": "O=CC1CC[C]([N+](=O)[O-])C1 + [H]", "bond_dissociation_enthalpy_kj_per_mol": 390}
{"bond": "C-H", "radicals_formed": "O=[C]C1CCC([N+](=O)[O-])C1 + [H]", "bond_dissociation_enthalpy_kj_per_mol": 376}
{"bond": "C-H", "radicals_formed": "O=C[C]1CCC([N+](=O)[O-])C1 + [H]", "bond_dissociation_enthalpy_kj_per_mol": 367}
{"bond": "C-C", "radicals_formed": "[CH]=O + O=[N+]([O-])C1C[CH]CC1", "bond_dissociation_enthalpy_kj_per_mol": 340}
{"bond": "C-N", "radicals_formed": "O=CC1C[CH]CC1 + O=[N+][O-]", "bond_dissociation_enthalpy_kj_per_mol": 254}

O=[N+]([O-])C1CCC(C2CCC2)C1:

{"bond": "C-H", "radicals_formed": "O=[N+]([O-])C1CCC(C2[CH]CC2)C1 + [H]", "bond_dissociation_enthalpy_kj_per_mol": 420}
{"bond": "C-H", "radicals_formed": "O=[N+]([O-])C1CCC(C2C[CH]C2)C1 + [H]", "bond_dissociation_enthalpy_kj_per_mol": 419}
{"bond": "C-H", "radicals_formed": "O=[N+]([O-])C1CCC([C]2CCC2)C1 + [H]", "bond_dissociation_enthalpy_kj_per_mol": 413}
{"bond": "C-H", "radicals_formed": "O=[N+]([O-])C1[CH]C(C2CCC2)CC1 + [H]", "bond_dissociation_enthalpy_kj_per_mol": 411}
{"bond": "C-H", "radicals_formed": "O=[N+]([O-])C1C[CH]C(C2CCC2)C1 + [H]", "bond_dissociation_enthalpy_kj_per_mol": 409}
{"bond": "C-H", "radicals_formed": "O=[N+]([O-])C1[CH]CC(C2CCC2)C1 + [H]", "bond_dissociation_enthalpy_kj_per_mol": 406}
{"bond": "C-H", "radicals_formed": "O=[N+]([O-])C1CC[C](C2CCC2)C1 + [H]", "bond_dissociation_enthalpy_kj_per_mol": 397}
{"bond": "C-H", "radicals_formed": "O=[N+]([O-])[C]1CCC(C2CCC2)C1 + [H]", "bond_dissociation_enthalpy_kj_per_mol": 385}
{"bond": "C-C", "radicals_formed": "O=[N+]([O-])C1C[CH]CC1 + [CH]1CCC1", "bond_dissociation_enthalpy_kj_per_mol": 371}
{"bond": "C-N", "radicals_formed": "O=[N+][O-] + [CH]1CCC(C2CCC2)C1", "bond_dissociation_enthalpy_kj_per_mol": 255}

O=[N+]([O-])C1CCC(S)C1:

{"bond": "C-H", "radicals_formed": "O=[N+]([O-])C1C[CH]C(S)C1 + [H]", "bond_dissociation_enthalpy_kj_per_mol": 407}
{"bond": "C-H", "radicals_formed": "O=[N+]([O-])C1[CH]CC(S)C1 + [H]", "bond_dissociation_enthalpy_kj_per_mol": 407}
{"bond": "C-H", "radicals_formed": "O=[N+]([O-])C1[CH]C(S)CC1 + [H]", "bond_dissociation_enthalpy_kj_per_mol": 403}
{"bond": "C-H", "radicals_formed": "O=[N+]([O-])[C]1CCC(S)C1 + [H]", "bond_dissociation_enthalpy_kj_per_mol": 388}
{"bond": "C-H", "radicals_formed": "O=[N+]([O-])C1CC[C](S)C1 + [H]", "bond_dissociation_enthalpy_kj_per_mol": 384}
{"bond": "S-H", "radicals_formed": "O=[N+]([O-])C1CCC([S])C1 + [H]", "bond_dissociation_enthalpy_kj_per_mol": 367}
{"bond": "C-S", "radicals_formed": "O=[N+]([O-])C1C[CH]CC1 + [SH]", "bond_dissociation_enthalpy_kj_per_mol": 302}
{"bond": "C-N", "radicals_formed": "O=[N+][O-] + SC1C[CH]CC1", "bond_dissociation_enthalpy_kj_per_mol": 251}